## Computed conformers (gas phase, atoms numbered as in the SMILES, hydrogens last, ±0.1 kcal/mol)

### COC(=O)[C@H]1CS[C@@]2(N(C)c3cc(N)ncc3C(N)=O)CCC[C@@H]12

| conformer | shape | relative energy (kcal/mol) |
| --- | --- | --- |
| 1 | C1-O2-C3-O4 -1°; O2-C3-C5-C6 10°; S7-C8-N9-C10 -60°; C8-N9-C11-C12 -35°; C12-C13-N14-H35 -25° | 0.00 |
| 2 | C1-O2-C3-O4 -1°; O2-C3-C5-C6 172°; S7-C8-N9-C10 -56°; C8-N9-C11-C12 -58°; C12-C13-N14-H35 26° | 0.17 |
| 3 | C1-O2-C3-O4 -1°; O2-C3-C5-C6 34°; S7-C8-N9-C10 -61°; C8-N9-C11-C12 -39°; C12-C13-N14-H35 -164° | 3.20 |
| 4 | C1-O2-C3-O4 -1°; O2-C3-C5-C6 25°; S7-C8-N9-C10 170°; C8-N9-C11-C12 41°; C12-C13-N14-H35 -166° | 3.38 |
| 5 | C1-O2-C3-O4 -1°; O2-C3-C5-C6 6°; S7-C8-N9-C10 175°; C8-N9-C11-C12 -85°; C12-C13-N14-H35 165° | 4.37 |

### N#CCCSC(=O)Cc1ccc(C#N)cc1

| conformer | shape | relative energy (kcal/mol) |
| --- | --- | --- |
| 1 | C2-C3-C4-S5 61°; C3-C4-S5-C6 75°; C4-S5-C6-O7 4°; S5-C6-C8-C9 101°; C6-C8-C9-C10 89° | 0.00 |
| 2 | C2-C3-C4-S5 63°; C3-C4-S5-C6 76°; C4-S5-C6-O7 4°; S5-C6-C8-C9 99°; C6-C8-C9-C10 -97° | 0.02 |
| 3 | C2-C3-C4-S5 63°; C3-C4-S5-C6 79°; C4-S5-C6-O7 -2°; S5-C6-C8-C9 -96°; C6-C8-C9-C10 -75° | 0.22 |
| 4 | C2-C3-C4-S5 -178°; C3-C4-S5-C6 -76°; C4-S5-C6-O7 -3°; S5-C6-C8-C9 -95°; C6-C8-C9-C10 -71° | 0.24 |

### CO/C(CC(N)=O)=N/CC(=O)O

| conformer | shape | relative energy (kcal/mol) |
| --- | --- | --- |
| 1 | C1-O2-C3-C4 -179°; O2-C3-C4-C5 54°; C3-C4-C5-N6 58°; C4-C5-N6-H18 178°; C3-N8-C9-C10 84°; hydrogen bond N6-H···O11 1.99 Å | 0.00 |
| 2 | C1-O2-C3-C4 -178°; O2-C3-C4-C5 89°; C3-C4-C5-N6 -69°; C4-C5-N6-H18 13°; C3-N8-C9-C10 -81° | 0.99 |
| 3 | C1-O2-C3-C4 -177°; O2-C3-C4-C5 105°; C3-C4-C5-N6 -68°; C4-C5-N6-H18 16°; C3-N8-C9-C10 92° | 1.12 |
| 4 | C1-O2-C3-C4 176°; O2-C3-C4-C5 -95°; C3-C4-C5-N6 156°; C4-C5-N6-H18 -9°; C3-N8-C9-C10 173°; hydrogen bond O12-H···N8 1.91 Å | 1.55 |